**Reaction thermochemistry (computed, gas phase, 298.15 K, ±0.6 kcal/mol)**

reaction: type; ΔH (kcal/mol); ΔG (kcal/mol)
O=CC1COOO1 + O -> OC(O)C1COOO1: hydration of the carbonyl group; -8.5; 3.0
O=CC1COOO1 + ClCl -> O=CC1(Cl)COOO1 + Cl: chlorination of a saturated carbon; -29.3; -28.3
O=CC1COOO1 + OO -> O=C(O)C1COOO1 + O: oxidation of the C(=O)-H group with hydrogen peroxide; -86.6; -84.7
O=CC1COOO1 + C -> C=O + CC1COOO1: exchange of groups with methane; 6.1; 5.4
O=[N+]([O-])C1COOO1 + 3 [H][H] -> NC1COOO1 + 2 O: reduction of the nitro group with hydrogen; -113.0; -109.9
O=[N+]([O-])C1COOO1 + ClCl -> O=[N+]([O-])C1OOOC1Cl + Cl: chlorination of a saturated carbon; -25.7; -25.3
O=[N+]([O-])C1COOO1 + ClCl -> O=[N+]([O-])C1(Cl)COOO1 + Cl: chlorination of a saturated carbon; -22.6; -22.0